## Calculated conformers of CC#C/C=C(/C)O (isolated molecules, atoms numbered as in the SMILES, hydrogens last, machine-learned potential, ±0.1 kcal/mol)

conformer	shape	relative energy (kcal/mol)
1	C4-C5-O7-H15 0°	0.00
2	C4-C5-O7-H15 180°	5.30